Reaction enthalpies from bond strengths (computed, gas phase, 298.15 K, bond dissociation enthalpies in kJ/mol, ±3 kJ/mol)

N#Cc1ccc2c(CO)c[nH]c2c1 + OO (hydrogen peroxide) -> N#Cc1ccc2c(C(O)O)c[nH]c2c1 + O (water)
Broken: C-H in N#Cc1ccc2c(CO)c[nH]c2c1 355.6, O-O in OO (hydrogen peroxide) 209.5
Formed: C-O in N#Cc1ccc2c(C(O)O)c[nH]c2c1 374.5, H-O in O (water) 496.4
ΔH = 565.1 - 870.9 = -305.8 kJ/mol